Reaction energies, calculated (isolated molecules, 298.15 K, machine-learned potential, ±3 kJ/mol)

reaction	type	heat of reaction (kJ/mol)	ΔG (kJ/mol)
O=C1CCC(Br)CC1F + O (water) -> OC1(O)CCC(Br)CC1F	hydration of the carbonyl group	-47	5
c1ccc(-c2c[nH]c(C3CC3)n2)cc1 + [H][H] (hydrogen) -> CC(C)c1nc(-c2ccccc2)c[nH]1	opening of the three-membered ring with hydrogen	-152	-119
CNC(=O)c1cccc(CN)c1 + C (methane) -> CNC=O + Cc1cccc(CN)c1	exchange of groups with methane	37	24
[O-][O+]=Cc1ccccc1 + ClCl (chlorine) -> [O-][O+]=Cc1ccccc1Cl + Cl (hydrogen chloride)	chlorination of the aromatic ring	-115	-113
Sc1cnccc1C1CC1 + ClCl (chlorine) -> Sc1cnccc1C1CC1Cl + Cl (hydrogen chloride)	chlorination of a saturated carbon	-117	-114
FC(F)C(c1ccccc1)c1ccco1 + O[N+](=O)[O-] (nitric acid) -> O=[N+]([O-])c1cccc(C(c2ccco2)C(F)F)c1 + O (water)	nitration of the aromatic ring with nitric acid	-127	-120
COCC(Cl)C(=O)NCC(C)(C)C + O (water) -> CC(C)(C)CN + COCC(Cl)C(=O)O	hydrolysis of the C(=O)-N bond	51	41
C#CN1CCC(N)CC1=O + [H][H] (hydrogen) -> C=CN1CCC(N)CC1=O	hydrogenation of the C#C bond to C=C	-213	-174